Computed isomers (isolated molecules, 298.15 K)

C14H19N5OS2 (±0.3 kcal/mol)

isomer: relative enthalpy (kcal/mol)
N[C@@H]1CC[C@@H](Nc2ccnc(Sc3nncs3)c2)CC[C@H]1O: 0.0
N[C@@H]1CC[C@H](Nc2ccnc(Sc3nncs3)c2)CC[C@@H]1O: 0.5
N[C@@H]1CC[C@H](Nc2ccnc(Sc3nncs3)c2)CC[C@H]1O: 0.6
N[C@@H]1CC[C@@H](Nc2ccnc(Sc3nncs3)c2)CC[C@@H]1O: 1.8

C15H9N5O3 (±1 kcal/mol)

CC(=O)c1ccc(NC(=O)c2cnc3ncoc3n2)c(C#N)c1: 0.0
C#Cn1nnc2c(C(=O)Nc3ccccc3)nc(C(=O)O)cc21: 51.5
N#Cc1cnoc1/N=C/c1coc(NC(=O)c2ccccc2)n1: 52.4

C7H15NO (±0.19 kcal/mol)

CC(C)(C)C/C=N/CO: 0.0
CC(C)(C)C/C=N\CO: 2.4

C9H11NO2 (±0.2 kcal/mol)

C#C[C@@H]1C[C@@H](C(N)=O)CCC1=O: 0.0
C#C[C@@H]1C[C@H](C(N)=O)CCC1=O: 1.7